Bond dissociation enthalpies, computed (isolated molecules, 298.15 K, some bonds left out, ±2 kJ/mol)

CC(CBr)Cc1ccccc1:

bond	radicals formed	bond dissociation enthalpy (kJ/mol)
C-H	CC(CBr)Cc1cc[c]cc1 + [H]	472
C-H	CC(CBr)Cc1c[c]ccc1 + [H]	471
C-H	CC(CBr)Cc1[c]cccc1 + [H]	470
C-C	[CH2]C(C)CBr + [c]1ccccc1	436
C-H	[CH2]C(CBr)Cc1ccccc1 + [H]	428
C-H	CC([CH]Br)Cc1ccccc1 + [H]	417
C-H	C[C](CBr)Cc1ccccc1 + [H]	390
C-C	C[CH]Cc1ccccc1 + [CH2]Br	378
C-H	CC([CH]c1ccccc1)CBr + [H]	378
C-C	[CH3] + BrC[CH]Cc1ccccc1	361
C-C	C[CH]CBr + [CH2]c1ccccc1	311
C-Br	[CH2]C(C)Cc1ccccc1 + [Br]	304

CC(CBr)N(C)C:

bond	radicals formed	bond dissociation enthalpy (kJ/mol)
C-H	[CH2]C(CBr)N(C)C + [H]	427
C-H	CC([CH]Br)N(C)C + [H]	410
C-H	[CH2]N(C)C(C)CBr + [H]	385
C-C	C[CH]N(C)C + [CH2]Br	337
C-N	C[N]C(C)CBr + [CH3]	321
C-N	C[CH]CBr + C[N]C	307
C-Br	[CH2]C(C)N(C)C + [Br]	296